# Reaction enthalpies from bond strengths, computed (gas phase, 298.15 K, bond dissociation enthalpies in kJ/mol, ±1.9 kJ/mol)

C=C(O)CC(C)C + hydrogen sulfide, S -> C=C(O)CC(C)S + methane, C: ΔH 1.5 kJ/mol
  broken: C-C in C=C(O)CC(C)C 373.6, S-H in hydrogen sulfide, S 380.5
  formed: C-S in C=C(O)CC(C)S 314.6, C-H in methane, C 438.0